# Conformers, computed (gas phase, atoms numbered as in the SMILES, hydrogens last, machine-learned potential, ±0.4 kJ/mol)

## C1CC[C@H]2NCNCC[C@H]2C1

| conformer | shape | ΔE (kJ/mol) |
| --- | --- | --- |
| 1 | N5 on C4 axial; C9 on C10 equatorial | 0.0 |
| 2 | N5 on C4 axial; C9 on C10 equatorial | 0.3 |
| 3 | differs in other angles | 15.7 |
| 4 | differs in other angles | 23.2 |
| 5 | differs in other angles | 26.9 |

## C1CC[C@H]2NCNCC[C@@H]2C1

| conformer | shape | ΔE (kJ/mol) |
| --- | --- | --- |
| 1 | N5 on C4 equatorial; C9 on C10 equatorial | 0.0 |
| 2 | N5 on C4 equatorial; C9 on C10 equatorial | 3.2 |
| 3 | N5 on C4 equatorial; C9 on C10 equatorial | 12.9 |
| 4 | N5 on C4 equatorial; C9 on C10 equatorial | 20.6 |
| 5 | differs in other angles | 22.2 |

## C#C[C@H]1CO[C@H]2N[C@H]([N+](=O)[O-])O[C@]2(NN)O[C@@H]1C

| conformer | shape | ΔE (kJ/mol) |
| --- | --- | --- |
| 1 | N7-C8-N9-O10 -70°; O12-C13-N14-N15 53°; C13-N14-N15-H27 149° | 0.0 |
| 2 | N7-C8-N9-O10 -66°; O12-C13-N14-N15 -72°; C13-N14-N15-H27 -36° | 4.9 |
| 3 | N7-C8-N9-O10 110°; O12-C13-N14-N15 54°; C13-N14-N15-H27 -40° | 8.1 |
| 4 | N7-C8-N9-O10 110°; O12-C13-N14-N15 -65°; C13-N14-N15-H27 86° | 10.9 |

## CC(=O)OC[C@H](O)[C@H](O)c1ccc(C#N)cc1

| conformer | shape | ΔE (kJ/mol) |
| --- | --- | --- |
| 1 | C1-C2-O4-C5 180°; C2-O4-C5-C6 -98°; O4-C5-C6-O7 -177°; C5-C6-O7-H24 -81°; C5-C6-C8-O9 57°; hydrogen bond O9-H···O3 1.93 Å | 0.0 |
| 2 | C1-C2-O4-C5 174°; C2-O4-C5-C6 76°; O4-C5-C6-O7 -91°; C5-C6-O7-H24 37°; C5-C6-C8-O9 61°; hydrogen bond O7-H···O3 1.86 Å; hydrogen bond O9-H···O7 2.22 Å | 0.1 |
| 3 | C1-C2-O4-C5 180°; C2-O4-C5-C6 -73°; O4-C5-C6-O7 84°; C5-C6-O7-H24 -24°; C5-C6-C8-O9 75°; hydrogen bond O7-H···O3 1.83 Å | 2.6 |
| 4 | C1-C2-O4-C5 -179°; C2-O4-C5-C6 -84°; O4-C5-C6-O7 -55°; C5-C6-O7-H24 42°; C5-C6-C8-O9 65°; hydrogen bond O9-H···O7 2.19 Å | 6.4 |
| 5 | C1-C2-O4-C5 -174°; C2-O4-C5-C6 -76°; O4-C5-C6-O7 80°; C5-C6-O7-H24 -25°; C5-C6-C8-O9 -175°; hydrogen bond O7-H···O3 1.81 Å; hydrogen bond O9-H···O7 2.15 Å | 6.8 |

## CC(=O)OC[C@H](O)[C@@H](O)c1ccc(C#N)cc1

| conformer | shape | ΔE (kJ/mol) |
| --- | --- | --- |
| 1 | C1-C2-O4-C5 176°; C2-O4-C5-C6 74°; O4-C5-C6-O7 -92°; C5-C6-O7-H24 39°; C5-C6-C8-O9 172°; hydrogen bond O7-H···O3 1.86 Å; hydrogen bond O9-H···O7 2.05 Å | 0.0 |
| 2 | C1-C2-O4-C5 -177°; C2-O4-C5-C6 -96°; O4-C5-C6-O7 -176°; C5-C6-O7-H24 -85°; C5-C6-C8-O9 63°; hydrogen bond O7-H···O9 2.27 Å; hydrogen bond O9-H···O3 1.96 Å | 0.1 |
| 3 | C1-C2-O4-C5 180°; C2-O4-C5-C6 117°; O4-C5-C6-O7 48°; C5-C6-O7-H24 -40°; C5-C6-C8-O9 166°; hydrogen bond O9-H···O7 2.05 Å | 3.3 |
| 4 | C1-C2-O4-C5 178°; C2-O4-C5-C6 -73°; O4-C5-C6-O7 88°; C5-C6-O7-H24 -28°; C5-C6-C8-O9 82°; hydrogen bond O7-H···O3 1.84 Å | 4.5 |
| 5 | C1-C2-O4-C5 179°; C2-O4-C5-C6 -131°; O4-C5-C6-O7 -159°; C5-C6-O7-H24 -168°; C5-C6-C8-O9 174°; hydrogen bond O7-H···O9 2.15 Å | 4.5 |

## CC(=O)[C@]1(C#N)C[C@](NO)(N(C)CN)C[C@](Cl)(OC(F)(F)F)N1

| conformer | shape | ΔE (kJ/mol) |
| --- | --- | --- |
| 1 | C1-C2-C4-C5 -149°; C7-C8-N9-O10 -57°; C8-N9-O10-H30 123°; C7-C8-N11-C12 63°; C8-N11-C13-N14 -60°; C2 on C4 equatorial; C5 on C4 axial; N9 on C8 axial; N11 on C8 equatorial; Cl17 on C16 axial; O18 on C16 equatorial; hydrogen bond N9-H···N14 2.21 Å | 0.0 |
| 2 | C1-C2-C4-C5 -151°; C7-C8-N9-O10 -55°; C8-N9-O10-H30 121°; C7-C8-N11-C12 -164°; C8-N11-C13-N14 84°; C2 on C4 equatorial; C5 on C4 axial; N9 on C8 axial; N11 on C8 equatorial; Cl17 on C16 axial; O18 on C16 equatorial; hydrogen bond O10-H···N6 2.29 Å; hydrogen bond N14-H···O10 2.07 Å | 3.6 |
| 3 | C1-C2-C4-C5 72°; C7-C8-N9-O10 167°; C8-N9-O10-H30 -113°; C7-C8-N11-C12 -179°; C8-N11-C13-N14 89°; C2 on C4 equatorial; C5 on C4 axial; N9 on C8 axial; N11 on C8 equatorial; Cl17 on C16 axial; O18 on C16 equatorial | 5.5 |
| 4 | C1-C2-C4-C5 -70°; C7-C8-N9-O10 169°; C8-N9-O10-H30 131°; C7-C8-N11-C12 72°; C8-N11-C13-N14 -79°; C2 on C4 equatorial; C5 on C4 axial; N9 on C8 axial; N11 on C8 equatorial; Cl17 on C16 axial; O18 on C16 equatorial; hydrogen bond N14-H···O10 2.23 Å | 11.2 |
| 5 | C1-C2-C4-C5 -69°; C7-C8-N9-O10 -70°; C8-N9-O10-H30 -41°; C7-C8-N11-C12 -31°; C8-N11-C13-N14 -58°; C2 on C4 equatorial; C5 on C4 axial; N9 on C8 axial; N11 on C8 equatorial; Cl17 on C16 axial; O18 on C16 equatorial; hydrogen bond N9-H···N14 2.20 Å; hydrogen bond O10-H···N11 2.08 Å | 13.1 |